Conformers (calculated, isolated molecules, atoms numbered as in the SMILES, hydrogens last, ±0.4 kJ/mol):

CSc1ncc([P@](C)CNC(C)=O)c2nonc12:

| conformer | shape | ΔE (kJ/mol) |
| --- | --- | --- |
| 1 | C1-S2-C3-N4 0°; C5-C6-P7-C8 -147°; C6-P7-C9-N10 -71°; P7-C9-N10-C11 96°; C9-N10-C11-C12 -175° | 0.00 |
| 2 | C1-S2-C3-N4 -1°; C5-C6-P7-C8 -151°; C6-P7-C9-N10 49°; P7-C9-N10-C11 -94°; C9-N10-C11-C12 176° | 0.01 |
| 3 | C1-S2-C3-N4 -1°; C5-C6-P7-C8 -150°; C6-P7-C9-N10 50°; P7-C9-N10-C11 -93°; C9-N10-C11-C12 176° | 0.02 |
| 4 | C1-S2-C3-N4 0°; C5-C6-P7-C8 -26°; C6-P7-C9-N10 -97°; P7-C9-N10-C11 -92°; C9-N10-C11-C12 174°; hydrogen bond N10-H···N15 2.23 Å | 4.60 |
| 5 | C1-S2-C3-N4 0°; C5-C6-P7-C8 -131°; C6-P7-C9-N10 -71°; P7-C9-N10-C11 -96°; C9-N10-C11-C12 177° | 7.52 |

OO/C=C/CC1CC1:

| conformer | shape | ΔE (kJ/mol) |
| --- | --- | --- |
| 1 | H9-O1-O2-C3 -102°; O1-O2-C3-C4 1°; C3-C4-C5-C6 -119°; C4-C5-C6-C7 -153° | 0.00 |
| 2 | H9-O1-O2-C3 -106°; O1-O2-C3-C4 1°; C3-C4-C5-C6 118°; C4-C5-C6-C7 153° | 0.09 |
| 3 | H9-O1-O2-C3 -107°; O1-O2-C3-C4 1°; C3-C4-C5-C6 -6°; C4-C5-C6-C7 83° | 0.96 |
| 4 | H9-O1-O2-C3 -106°; O1-O2-C3-C4 1°; C3-C4-C5-C6 -119°; C4-C5-C6-C7 83° | 1.22 |
| 5 | H9-O1-O2-C3 -105°; O1-O2-C3-C4 2°; C3-C4-C5-C6 115°; C4-C5-C6-C7 -155° | 1.46 |

OO/C=C\CC1CC1:

| conformer | shape | ΔE (kJ/mol) |
| --- | --- | --- |
| 1 | H9-O1-O2-C3 97°; O1-O2-C3-C4 -148°; C3-C4-C5-C6 -100°; C4-C5-C6-C7 152° | 0.00 |
| 2 | H9-O1-O2-C3 -101°; O1-O2-C3-C4 150°; C3-C4-C5-C6 -134°; C4-C5-C6-C7 -153° | 0.10 |

CP(C)c1ccc2ccccc2c1N:

| conformer | shape | ΔE (kJ/mol) |
| --- | --- | --- |
| 1 | C1-P2-C4-C5 45°; C12-C13-N14-H27 -169° | 0.00 |
| 2 | C1-P2-C4-C5 3°; C12-C13-N14-H27 -159° | 0.73 |
| 3 | C1-P2-C4-C5 -130°; C12-C13-N14-H27 -161° | 16.42 |

FC(F)[C@H]1C[C@H]2CCCO[C@H]2CS1:

| conformer | shape | ΔE (kJ/mol) |
| --- | --- | --- |
| 1 | F1-C2-C4-C5 59°; C2 on C4 equatorial; C7 on C6 equatorial; O10 on C11 axial; C5 on C6 axial; C12 on C11 equatorial | 0.00 |
| 2 | F1-C2-C4-C5 177°; C2 on C4 equatorial; C7 on C6 equatorial; O10 on C11 axial; C5 on C6 axial; C12 on C11 equatorial | 6.14 |
| 3 | F1-C2-C4-C5 43°; C2 on C4 axial; C7 on C6 axial; O10 on C11 equatorial; C5 on C6 equatorial; C12 on C11 axial | 10.29 |
| 4 | F1-C2-C4-C5 -56° | 15.99 |
| 5 | F1-C2-C4-C5 158°; C2 on C4 axial; C7 on C6 axial; O10 on C11 equatorial; C5 on C6 equatorial; C12 on C11 axial | 17.06 |